Conformers (calculated, isolated molecules, atoms numbered as in the SMILES, hydrogens last, ±0.4 kJ/mol)

COC(=O)C/C=C/C(N)=O:

conformer: shape | energy above the lowest (kJ/mol)
1: C1-O2-C3-O4 1°; O2-C3-C5-C6 64°; C3-C5-C6-C7 117°; C6-C7-C8-N9 179°; C7-C8-N9-H18 -11° | 0.0
2: C1-O2-C3-O4 0°; O2-C3-C5-C6 -173°; C3-C5-C6-C7 129°; C6-C7-C8-N9 22°; C7-C8-N9-H18 22° | 0.9
3: C1-O2-C3-O4 -1°; O2-C3-C5-C6 159°; C3-C5-C6-C7 2°; C6-C7-C8-N9 -179°; C7-C8-N9-H18 7° | 1.0
4: C1-O2-C3-O4 -1°; O2-C3-C5-C6 157°; C3-C5-C6-C7 -132°; C6-C7-C8-N9 -179°; C7-C8-N9-H18 10° | 1.2
5: C1-O2-C3-O4 -1°; O2-C3-C5-C6 -94°; C3-C5-C6-C7 118°; C6-C7-C8-N9 179°; C7-C8-N9-H18 -179° | 2.0

C=CC(C)(C)CCO:

1: C1-C2-C3-C4 118°; C2-C3-C6-C7 63°; C3-C6-C7-O8 -176°; C6-C7-O8-H22 180° | 0.0
2: C1-C2-C3-C4 -1°; C2-C3-C6-C7 64°; C3-C6-C7-O8 -180°; C6-C7-O8-H22 62° | 0.5
3: C1-C2-C3-C4 -123°; C2-C3-C6-C7 -65°; C3-C6-C7-O8 -77°; C6-C7-O8-H22 -62° | 2.6
4: C1-C2-C3-C4 109°; C2-C3-C6-C7 -71°; C3-C6-C7-O8 170°; C6-C7-O8-H22 177° | 3.8
5: C1-C2-C3-C4 8°; C2-C3-C6-C7 -61°; C3-C6-C7-O8 -179°; C6-C7-O8-H22 -61° | 3.9

COC(=O)[C@@H]1C[C@@H](/C=C(\C=N/O)c2nnn[nH]2)NN1:

1: C1-O2-C3-O4 0°; O2-C3-C5-C6 -77°; C6-C7-C8-C9 -167°; C8-C9-C10-N11 134°; C10-N11-O12-H29 -174°; hydrogen bond N17-H···O12 2.01 Å; hydrogen bond N19-H···O4 2.19 Å | 0.0
2: C1-O2-C3-O4 -1°; O2-C3-C5-C6 -78°; C6-C7-C8-C9 -137°; C8-C9-C10-N11 130°; C10-N11-O12-H29 -174°; hydrogen bond N17-H···O12 2.04 Å; hydrogen bond N19-H···O4 2.20 Å | 1.4
3: C1-O2-C3-O4 -1°; O2-C3-C5-C6 -77°; C6-C7-C8-C9 152°; C8-C9-C10-N11 -133°; C10-N11-O12-H29 174°; hydrogen bond N17-H···O12 2.00 Å; hydrogen bond N19-H···O4 2.19 Å | 5.5
4: C1-O2-C3-O4 -1°; O2-C3-C5-C6 111°; C6-C7-C8-C9 -167°; C8-C9-C10-N11 136°; C10-N11-O12-H29 -174°; hydrogen bond N17-H···O12 2.01 Å | 9.3

COC(=O)[C@@H]1C[C@@H](/C=C(\C=N\O)c2nnn[nH]2)NN1:

1: C1-O2-C3-O4 -1°; O2-C3-C5-C6 -76°; C6-C7-C8-C9 -175°; C8-C9-C10-N11 177°; C10-N11-O12-H29 -179°; hydrogen bond N17-H···N11 2.14 Å; hydrogen bond N19-H···O4 2.19 Å | 0.0
2: C1-O2-C3-O4 -1°; O2-C3-C5-C6 -80°; C6-C7-C8-C9 -177°; C8-C9-C10-N11 179°; C10-N11-O12-H29 -179°; hydrogen bond N17-H···N11 2.14 Å; hydrogen bond N19-H···O4 2.20 Å | 0.0
3: C1-O2-C3-O4 -1°; O2-C3-C5-C6 -81°; C6-C7-C8-C9 -130°; C8-C9-C10-N11 178°; C10-N11-O12-H29 180°; hydrogen bond N17-H···N11 2.13 Å; hydrogen bond N19-H···O4 2.21 Å | 2.7
4: C1-O2-C3-O4 -1°; O2-C3-C5-C6 82°; C6-C7-C8-C9 -176°; C8-C9-C10-N11 177°; C10-N11-O12-H29 -179°; hydrogen bond N17-H···N11 2.14 Å | 9.3
5: C1-O2-C3-O4 -1°; O2-C3-C5-C6 126°; C6-C7-C8-C9 -143°; C8-C9-C10-N11 177°; C10-N11-O12-H29 -180°; hydrogen bond N17-H···N11 2.14 Å | 11.9

CC(=O)Oc1cccc(C(=O)CC#N)c1:

1: C1-C2-O4-C5 -180°; C2-O4-C5-C6 -132°; C8-C9-C10-O11 -1°; C9-C10-C12-C13 66° | 0.0
2: C1-C2-O4-C5 -179°; C2-O4-C5-C6 61°; C8-C9-C10-O11 -177°; C9-C10-C12-C13 64° | 1.6
3: C1-C2-O4-C5 180°; C2-O4-C5-C6 -60°; C8-C9-C10-O11 -176°; C9-C10-C12-C13 63° | 2.4
4: C1-C2-O4-C5 -179°; C2-O4-C5-C6 -62°; C8-C9-C10-O11 3°; C9-C10-C12-C13 63° | 2.6
5: C1-C2-O4-C5 -179°; C2-O4-C5-C6 135°; C8-C9-C10-O11 3°; C9-C10-C12-C13 178° | 3.3

CC(=O)OOCc1ccco1:

1: C1-C2-O4-O5 -179°; C2-O4-O5-C6 105°; O4-O5-C6-C7 -67°; O5-C6-C7-C8 101° | 0.0
2: C1-C2-O4-O5 3°; C2-O4-O5-C6 115°; O4-O5-C6-C7 -71°; O5-C6-C7-C8 95° | 0.2
3: C1-C2-O4-O5 176°; C2-O4-O5-C6 86°; O4-O5-C6-C7 61°; O5-C6-C7-C8 -114° | 1.6
4: C1-C2-O4-O5 -177°; C2-O4-O5-C6 -88°; O4-O5-C6-C7 -175°; O5-C6-C7-C8 -95° | 2.1
5: C1-C2-O4-O5 178°; C2-O4-O5-C6 122°; O4-O5-C6-C7 -65°; O5-C6-C7-C8 -41° | 3.7